Bond dissociation enthalpy by substituent (computed, gas phase, 298.15 K, machine-learned potential, ±0.02 eV)

substituent	molecule	product	bond dissociation enthalpy (eV)
dihydroxyboryl	N#CC(CB(O)O)C(=O)O	N#C[CH]CB(O)O + O=[C]O	3.465
4-methoxyphenyl	COc1ccc(CC(C#N)C(=O)O)cc1	COc1ccc(C[CH]C#N)cc1 + O=[C]O	3.514
2-hydroxyethyl	N#CC(CCCO)C(=O)O	N#C[CH]CCCO + O=[C]O	3.462
4-cyanophenyl	N#Cc1ccc(CC(C#N)C(=O)O)cc1	N#C[CH]Cc1ccc(C#N)cc1 + O=[C]O	3.517
acetamido	CC(=O)NCC(C#N)C(=O)O	CC(=O)NC[CH]C#N + O=[C]O	3.594
cyanomethyl	N#CCCC(C#N)C(=O)O	N#C[CH]CCC#N + O=[C]O	3.504
H	CC(C#N)C(=O)O	C[CH]C#N + O=[C]O	3.458